Calculated positions (Å), a relaxed molecule. Atoms in no particular order

atom,x (Å),y (Å),z (Å)
C1,-2.121,2.121,-0.769
H2,1.169,0.669,1.906
H3,0.374,1.154,-1.634
C4,0.145,0.995,-0.580
H5,-1.855,2.450,-1.770
N6,-2.210,-1.027,-2.127
H7,-3.193,1.917,-0.737
H8,2.312,-1.312,2.838
O9,-1.753,0.506,0.884
H10,0.406,1.900,-0.035
H11,0.809,-1.314,-1.871
C12,-1.376,0.822,-0.441
C13,2.211,-2.428,1.008
H14,1.967,-3.282,-0.947
C15,1.790,-2.421,-0.318
H16,-1.976,2.833,1.007
O17,-1.758,3.144,0.124
H18,-1.163,-0.182,1.213
C19,1.333,-0.203,1.285
C20,1.982,-1.317,1.809
C21,1.139,-1.311,-0.840
C22,-1.849,-0.228,-1.373
H23,2.717,-3.294,1.412
C24,0.902,-0.188,-0.044

SMILES: N#C[C@](O)(CO)Cc1ccccc1